Computed geometry (isolated molecules, Å, at the energy minimum):

CC[C@@H]1CC[C@@H](C=O)[C@H]1/C(=N\O)C(=O)OC, C11H17NO4:

Rotational constants (GHz): 0.634, 0.432, 0.379

33
CC[C@@H]1CC[C@@H](C=O)[C@H]1/C(=N\O)C(=O)OC
O -2.1390 -0.0750 -0.0516
O 1.3648 0.5129 2.8499
H 1.4456 0.3776 3.7971
C 0.5855 0.7430 0.2711
H 1.5686 -3.0810 -1.1882
C 2.1302 -1.2290 -0.2197
H 2.0856 0.7649 -2.0844
C -0.0063 1.3127 -2.0564
C 2.4334 -2.4201 -1.1179
H -3.7408 -1.7761 1.0554
H 0.0662 -1.0781 -0.7724
O -2.3710 -0.6223 2.1087
H 3.2688 -3.0025 -0.7323
C -1.2746 2.5082 -0.1961
H 1.0507 -0.4189 -2.8869
H 0.1249 2.0821 -2.8162
H 2.6893 -2.0995 -2.1274
H -0.9658 0.8217 -2.2265
H 1.5075 1.0912 0.7290
H -4.1386 -1.3425 2.7425
C -3.7220 -0.9908 1.8065
H 1.9429 -1.5752 0.7998
C -1.6893 -0.1568 1.0703
O -1.5007 2.8548 0.9391
H -4.2716 -0.1287 1.4384
C 0.9352 -0.4181 -0.6959
C 0.0240 1.8839 -0.6363
H -2.0229 2.6691 -0.9929
H 0.7477 2.7039 -0.5975
N 0.0539 0.1178 2.6147
C -0.2922 0.2678 1.3898
C 1.1081 0.2733 -2.0484
H 3.0021 -0.5705 -0.1654

CC[C@H]1CC[C@@](CCC[C@@H]2[C@H](NC)C[C@H]2C(N)=O)(C(=O)OC)CC1, C19H34N2O3:

Rotational constants (GHz): 0.307, 0.142, 0.116

58
CC[C@H]1CC[C@@](CCC[C@@H]2[C@H](NC)C[C@H]2C(N)=O)(C(=O)OC)CC1
H 1.4563 1.9653 1.6852
H -0.0979 0.4906 2.4607
C -0.0369 0.5359 -3.8505
O 2.6713 1.0765 -1.9046
H -3.6497 -2.4020 3.7696
H -1.1601 -1.1406 -1.1831
C -2.6983 -2.2605 4.2782
H -0.1471 -2.6275 4.6040
H -1.9547 -0.3544 -3.5541
C 0.7638 -1.4878 2.8985
H -2.7966 -1.4156 4.9707
H 1.7761 -0.5820 -3.4608
H 2.4723 -1.5555 -1.4301
H 0.5063 -0.3556 5.3323
C -0.3603 -1.8112 3.9134
C 0.5636 0.0275 3.1963
H 2.9323 3.1289 -1.7171
N 1.9889 1.8869 2.5358
H -2.1188 1.4877 -5.2160
C 1.5129 -1.4700 -0.9164
H 4.3490 2.1516 -2.1967
C 1.5207 0.9735 -1.2287
H -1.0887 0.1706 4.7299
C 0.7512 -0.5261 -3.0962
H -0.3364 -1.6597 1.0729
H -1.8882 -1.3452 2.6604
C -1.4819 0.6193 -3.3679
C 3.4797 2.2049 -1.5519
C -0.6869 -0.1591 -1.0845
C 1.7536 -1.3699 0.5931
H -3.9271 2.0263 -2.8018
O 1.1833 1.7896 -0.3997
H -2.4955 -3.1536 4.8686
C -2.2534 1.6791 -4.1482
H -0.0132 0.3240 -4.9214
C -0.1809 -0.3810 4.4887
C -1.4960 0.8759 -1.8639
H -0.6938 0.1018 -0.0271
H -4.2541 2.4409 -4.4775
C 1.8139 0.8481 3.3942
O 2.6087 0.5966 4.2847
H 1.7232 -1.7901 3.3240
H -1.0884 1.8731 -1.6725
H 0.9540 -2.3824 -1.1427
C 0.7564 -0.2935 -1.5787
N -1.6400 -2.0979 3.2918
C 0.6388 -1.9489 1.4630
H -2.5193 0.8768 -1.4860
H 0.2922 -1.5041 -3.2698
H -1.8014 2.6561 -3.9516
H 3.7740 2.1435 -0.5071
H 1.9214 -0.3255 0.8677
C -3.7423 1.7282 -3.8326
H 0.4381 1.5150 -3.7160
H 0.6648 -3.0404 1.4200
H 2.8603 2.3828 2.5980
H -4.2023 0.7508 -3.9850
H 2.6832 -1.8873 0.8387

CC[C@H]1CC[C@@](CCC[C@H]2[C@@H](C(N)=O)C[C@H]2NC)(C(=O)OC)CC1, C19H34N2O3:

Rotational constants (GHz): 0.527, 0.106, 0.097

58
CC[C@H]1CC[C@@](CCC[C@H]2[C@@H](C(N)=O)C[C@H]2NC)(C(=O)OC)CC1
H 3.8430 -0.1928 -0.9035
O 1.2859 -1.3252 0.5039
H -3.9735 -1.2931 3.7248
H 0.1668 -3.0577 0.3025
H -1.5628 -3.4740 2.1464
H -2.7749 1.9481 0.2412
C 3.6388 1.4389 -2.2999
H 4.6039 -0.7933 -3.7999
H 1.9108 -3.2534 0.0418
N -5.6864 1.7188 1.9264
H -1.2240 -1.1388 2.6102
H -5.3385 2.6015 2.2442
O -5.3958 -0.4981 1.6767
H -0.1542 2.2002 -0.1410
C 1.1668 0.6485 -0.8053
C -1.3813 0.4501 -0.4606
H 5.5382 -0.7194 -2.3096
H 0.1023 0.9130 1.0294
H 4.8415 1.7036 -4.0524
H 0.2949 0.6536 -2.7819
H -3.6626 1.6373 3.4069
H -3.6900 -1.7084 1.1966
C -2.6133 -3.2303 1.9806
H 2.2949 2.2960 -0.0522
N -2.7148 -1.8968 1.4071
H -1.6322 1.1782 2.2631
H -3.4737 0.3592 -0.0224
C 1.1548 -2.7444 0.6338
C 1.1276 1.1245 -2.2608
H -1.5784 0.6728 -1.5109
C 4.9425 1.2302 -3.0723
H 2.5456 -0.2189 -3.1412
C -0.0794 1.1139 -0.0278
C -4.9849 0.5709 2.1014
H 6.2848 -0.2803 -3.8381
H 1.2890 -2.9538 1.6897
C 5.3612 -0.2237 -3.2634
H -3.0226 -3.9572 1.2821
C -2.5937 0.8751 0.3666
C -3.1936 -0.5596 3.5299
H 4.5590 1.3109 -0.3486
C -2.2499 -0.8868 2.3340
H 0.9358 2.2025 -2.2407
H -1.2930 -0.6346 -0.3781
C -3.6630 0.7256 2.8100
H 5.7419 1.7653 -2.5528
C 3.6984 0.8919 -0.8758
H 3.4860 2.5230 -2.2193
H -2.6589 -0.3334 4.4508
H 2.3515 1.2864 -4.0231
H -6.5337 1.6842 1.3897
O 1.0536 -1.6105 -1.7048
H 2.4675 0.8311 0.9071
C -2.4393 0.5755 1.8453
C 2.4253 0.8582 -3.0204
C 1.1757 -0.8722 -0.7600
C 2.4180 1.2098 -0.1138
H -3.1376 -3.3419 2.9383

CC[C@@H]1CC[C@@H](CCO)CC[C@@]1(N)C(F)(F)F, C12H22F3NO:

Rotational constants (GHz): 0.725, 0.254, 0.218

39
CC[C@@H]1CC[C@@H](CCO)CC[C@@]1(N)C(F)(F)F
C -2.7645 -1.0606 -0.1545
F -2.2804 -0.9131 -3.0849
C 1.5947 0.7223 0.5900
H 1.4824 1.7684 0.9029
C -0.8884 0.1094 1.0237
H 2.8492 -0.2855 2.9721
H 0.2300 1.8481 -2.3347
O 4.8088 0.1345 2.4453
H 3.7233 0.8963 0.3172
H 2.2016 1.1847 -1.4003
F -1.0304 0.6495 -3.8472
F -0.1435 -1.0807 -2.9219
H 3.1727 -0.7482 0.5811
H -3.2291 -1.2389 -1.1215
H -3.7940 -2.7319 0.7638
C 0.5821 -0.1105 1.3733
H 0.7131 0.0923 2.4385
H -0.1613 2.1742 -0.6700
C -1.1623 -0.2161 -2.8291
H 3.2038 1.4292 2.7070
H 1.3994 -0.3559 -1.2672
H -2.3248 -2.2661 1.6089
H -3.3741 -0.3146 0.3606
H -0.6798 -1.3420 -0.5419
H -1.4823 -0.3479 1.8156
H 5.0630 0.1560 3.3684
C -1.2046 0.5156 -1.4735
C -2.7764 -2.3714 0.6229
H -2.1914 2.1802 -2.1244
C 3.4169 0.4139 2.3540
C 3.0266 0.2879 0.8976
C -1.3413 -0.5003 -0.3135
C 1.3627 0.6777 -0.9195
H -1.1437 1.1713 1.0417
H -2.2207 -3.1396 0.0846
C 0.0721 1.3695 -1.3680
H 0.8178 -1.1720 1.2319
H -3.1966 0.9737 -1.6821
N -2.3304 1.4407 -1.4473

CC[C@@H]1CC[C@@H](CCO)CC[C@]1(N)C(F)(F)F, C12H22F3NO:

Rotational constants (GHz): 0.701, 0.279, 0.234

39
CC[C@@H]1CC[C@@H](CCO)CC[C@]1(N)C(F)(F)F
H 0.7920 -1.5976 1.0784
C -1.0842 -0.7100 -0.8646
H 2.3138 0.0716 -3.0044
H 4.1395 0.6747 -0.6455
C 2.4604 0.4376 -1.9853
H 1.1495 1.3325 0.3865
H -3.1284 2.2038 -0.6693
C 3.9145 0.2301 -1.6186
F -1.5768 -2.3765 1.6403
H -1.6286 1.3826 2.6559
C 1.4542 -0.2567 -1.0657
C 0.0704 -0.1750 -1.7073
C -1.3746 -1.2908 2.3986
H -4.6363 1.2969 -0.5639
C 1.5069 0.2995 0.3578
H 2.2591 1.5132 -2.0008
H 0.1073 -0.7200 -2.6539
H -1.0625 1.2041 0.0819
F -2.5629 -0.9541 2.9185
H -1.9589 -0.8026 -1.5095
H -0.1441 0.8697 -1.9612
C 0.7516 -0.5499 1.3824
C -0.7077 -0.1373 1.6309
H 1.7363 -1.3125 -1.0095
H -0.8638 -1.7208 -0.5213
H -3.4399 -0.6191 0.4810
F -0.6149 -1.6800 3.4375
H 4.5481 0.7204 -2.3626
O 4.1674 -1.1705 -1.5939
H 5.0954 -1.3079 -1.4004
H -3.3625 0.7619 -1.6504
C -3.5570 1.2009 -0.6726
N -0.6892 1.0612 2.4633
C -2.9676 0.3651 0.4569
C -1.4470 0.2071 0.3164
H -3.2197 0.8467 1.4023
H -0.2505 0.8668 3.3547
H 2.5504 0.3312 0.6721
H 1.2604 -0.4960 2.3453

CC[C@@H]1CC[C@@H](N(O)C(=O)OC)SC1, C9H17NO3S:

Rotational constants (GHz): 1.254, 0.314, 0.292

31
CC[C@@H]1CC[C@@H](N(O)C(=O)OC)SC1
H -0.1267 -0.8228 -2.3641
S 0.3258 -0.9296 1.3352
O -0.6014 -3.2506 -0.5078
H 1.5095 3.4225 0.6722
C -0.5366 -0.8976 -0.2801
H 3.5828 1.8995 -0.9968
C -4.3340 -1.2449 1.3275
H -4.1114 -1.6975 2.2895
C -2.4933 -2.2470 0.3379
C 2.9166 1.9677 -0.1334
C 2.1548 3.2872 -0.1951
C 1.2125 0.5470 -1.3697
H 1.1252 -1.6172 -1.4103
H -5.0493 -1.8629 0.7922
H 2.7258 -0.1542 -0.0420
H 1.8658 0.6200 -2.2416
H -4.7143 -0.2385 1.4549
H 1.7600 0.7907 2.0449
O -3.1329 -1.0989 0.5592
N -1.3665 -2.0708 -0.4294
H 2.8497 4.1253 -0.2184
H 0.5021 1.3763 -1.4408
H 3.5586 1.9662 0.7508
H 0.4168 1.4548 1.1160
O -2.8626 -3.3419 0.7083
H -1.2223 -0.0514 -0.2727
H 1.5341 3.3527 -1.0878
C 0.4418 -0.7687 -1.4332
H -1.1462 -3.8804 -0.0035
C 2.0499 0.7042 -0.1019
C 1.1658 0.6609 1.1398